## Calculated conformers (gas phase, atoms numbered as in the SMILES, hydrogens last, ±0.4 kJ/mol)

### O/N=C/[C@H]1CC[C@H]2CC[C@@H](/C=N\c3csnn3)C[C@@H]2C1

conformer: shape | energy above the lowest (kJ/mol)
- 1: H21-O1-N2-C3 -179°; N2-C3-C4-C5 121°; C9-C10-C11-N12 -136°; C11-N12-C13-C14 139°; C3 on C4 axial; C8 on C7 equatorial; C18 on C19 equatorial; C6 on C7 equatorial; C11 on C10 axial; C20 on C19 equatorial | 0.0
- 2: H21-O1-N2-C3 180°; N2-C3-C4-C5 121°; C9-C10-C11-N12 -101°; C11-N12-C13-C14 -139°; C3 on C4 axial; C8 on C7 equatorial; C18 on C19 equatorial; C6 on C7 equatorial; C11 on C10 axial; C20 on C19 equatorial | 0.2
- 3: H21-O1-N2-C3 -180°; N2-C3-C4-C5 7°; C9-C10-C11-N12 -104°; C11-N12-C13-C14 -142° | 18.8
- 4: H21-O1-N2-C3 -180°; N2-C3-C4-C5 121°; C9-C10-C11-N12 -101°; C11-N12-C13-C14 -139° | 19.7
- 5: H21-O1-N2-C3 -180°; N2-C3-C4-C5 118°; C9-C10-C11-N12 -134°; C11-N12-C13-C14 141° | 20.6

### O/N=C/[C@H]1CC[C@@H]2CC[C@H](/C=N/c3csnn3)C[C@H]2C1

- 1: H21-O1-N2-C3 -180°; N2-C3-C4-C5 119°; C9-C10-C11-N12 -133°; C11-N12-C13-C14 -176°; C3 on C4 equatorial; C8 on C7 equatorial; C18 on C19 equatorial; C6 on C7 equatorial; C11 on C10 axial; C20 on C19 equatorial | 0.0
- 2: H21-O1-N2-C3 180°; N2-C3-C4-C5 -121°; C9-C10-C11-N12 -134°; C11-N12-C13-C14 171°; C3 on C4 equatorial; C8 on C7 equatorial; C18 on C19 equatorial; C6 on C7 equatorial; C11 on C10 axial; C20 on C19 equatorial | 1.7
- 3: H21-O1-N2-C3 180°; N2-C3-C4-C5 -122°; C9-C10-C11-N12 -134°; C11-N12-C13-C14 165°; C3 on C4 equatorial; C8 on C7 equatorial; C18 on C19 equatorial; C6 on C7 equatorial; C11 on C10 axial; C20 on C19 equatorial | 1.7
- 4: H21-O1-N2-C3 180°; N2-C3-C4-C5 -122°; C9-C10-C11-N12 121°; C11-N12-C13-C14 -172° | 25.5
- 5: H21-O1-N2-C3 180°; N2-C3-C4-C5 -121°; C9-C10-C11-N12 -122°; C11-N12-C13-C14 170° | 26.4